Effects of one substituent (computed, gas phase, 298.15 K, ±0.5 kcal/mol):

Bond dissociation enthalpy

{"substituent": "methyl", "molecule": "CCNC(=O)c1cccc(OC)c1", "product": "CC[N]C(=O)c1cccc(OC)c1 + [H]", "bond_dissociation_enthalpy_kcal_per_mol": 106.3}
{"substituent": "H", "molecule": "CNC(=O)c1cccc(OC)c1", "product": "C[N]C(=O)c1cccc(OC)c1 + [H]", "bond_dissociation_enthalpy_kcal_per_mol": 105.9}
{"substituent": "bromo", "molecule": "COc1cccc(C(=O)NCBr)c1", "product": "COc1cccc(C(=O)[N]CBr)c1 + [H]", "bond_dissociation_enthalpy_kcal_per_mol": 107.1}
{"substituent": "carbamoyl", "molecule": "COc1cccc(C(=O)NCC(N)=O)c1", "product": "COc1cccc(C(=O)[N]CC(N)=O)c1 + [H]", "bond_dissociation_enthalpy_kcal_per_mol": 107.1}
{"substituent": "chloro", "molecule": "COc1cccc(C(=O)NCCl)c1", "product": "COc1cccc(C(=O)[N]CCl)c1 + [H]", "bond_dissociation_enthalpy_kcal_per_mol": 108.6}
{"substituent": "mercapto", "molecule": "COc1cccc(C(=O)NCS)c1", "product": "COc1cccc(C(=O)[N]CS)c1 + [H]", "bond_dissociation_enthalpy_kcal_per_mol": 106.1}
{"substituent": "phenyl", "molecule": "COc1cccc(C(=O)NCc2ccccc2)c1", "product": "COc1cccc(C(=O)[N]Cc2ccccc2)c1 + [H]", "bond_dissociation_enthalpy_kcal_per_mol": 107.1}
{"substituent": "methoxycarbonyl", "molecule": "COC(=O)CNC(=O)c1cccc(OC)c1", "product": "COC(=O)C[N]C(=O)c1cccc(OC)c1 + [H]", "bond_dissociation_enthalpy_kcal_per_mol": 108.9}
{"substituent": "fluoro", "molecule": "COc1cccc(C(=O)NCF)c1", "product": "COc1cccc(C(=O)[N]CF)c1 + [H]", "bond_dissociation_enthalpy_kcal_per_mol": 108.0}
{"substituent": "methoxy", "molecule": "COCNC(=O)c1cccc(OC)c1", "product": "COC[N]C(=O)c1cccc(OC)c1 + [H]", "bond_dissociation_enthalpy_kcal_per_mol": 107.4}
{"substituent": "trifluoromethyl", "molecule": "COc1cccc(C(=O)NCC(F)(F)F)c1", "product": "COc1cccc(C(=O)[N]CC(F)(F)F)c1 + [H]", "bond_dissociation_enthalpy_kcal_per_mol": 107.3}
{"substituent": "ethynyl", "molecule": "C#CCNC(=O)c1cccc(OC)c1", "product": "C#CC[N]C(=O)c1cccc(OC)c1 + [H]", "bond_dissociation_enthalpy_kcal_per_mol": 107.1}
{"substituent": "methylsulfonyl", "molecule": "COc1cccc(C(=O)NCS(C)(=O)=O)c1", "product": "COc1cccc(C(=O)[N]CS(C)(=O)=O)c1 + [H]", "bond_dissociation_enthalpy_kcal_per_mol": 108.9}
{"substituent": "hydroxymethyl", "molecule": "COc1cccc(C(=O)NCCO)c1", "product": "COc1cccc(C(=O)[N]CCO)c1 + [H]", "bond_dissociation_enthalpy_kcal_per_mol": 105.5}
{"substituent": "ethyl", "molecule": "CCCNC(=O)c1cccc(OC)c1", "product": "CCC[N]C(=O)c1cccc(OC)c1 + [H]", "bond_dissociation_enthalpy_kcal_per_mol": 105.8}
{"substituent": "dimethylamino", "molecule": "COc1cccc(C(=O)NCN(C)C)c1", "product": "COc1cccc(C(=O)[N]CN(C)C)c1 + [H]", "bond_dissociation_enthalpy_kcal_per_mol": 106.2}
{"substituent": "hydroxy", "molecule": "COc1cccc(C(=O)NCO)c1", "product": "COc1cccc(C(=O)[N]CO)c1 + [H]", "bond_dissociation_enthalpy_kcal_per_mol": 107.5}
{"substituent": "vinyl", "molecule": "C=CCNC(=O)c1cccc(OC)c1", "product": "C=CC[N]C(=O)c1cccc(OC)c1 + [H]", "bond_dissociation_enthalpy_kcal_per_mol": 106.2}
{"substituent": "tert-butyl", "molecule": "COc1cccc(C(=O)NCC(C)(C)C)c1", "product": "COc1cccc(C(=O)[N]CC(C)(C)C)c1 + [H]", "bond_dissociation_enthalpy_kcal_per_mol": 105.7}
{"substituent": "cyano", "molecule": "COc1cccc(C(=O)NCC#N)c1", "product": "COc1cccc(C(=O)[N]CC#N)c1 + [H]", "bond_dissociation_enthalpy_kcal_per_mol": 106.9}

{"substituent": "aminomethyl", "molecule": "N#CCC(N)CCN", "product": "N#CCC([NH])CCN + [H]", "bond_dissociation_enthalpy_kcal_per_mol": 102.5}
{"substituent": "hydroxymethyl", "molecule": "N#CCC(N)CCO", "product": "N#CCC([NH])CCO + [H]", "bond_dissociation_enthalpy_kcal_per_mol": 103.1}
{"substituent": "chloro", "molecule": "N#CCC(N)CCl", "product": "N#CCC([NH])CCl + [H]", "bond_dissociation_enthalpy_kcal_per_mol": 102.4}
{"substituent": "acetamido", "molecule": "CC(=O)NCC(N)CC#N", "product": "CC(=O)NCC([NH])CC#N + [H]", "bond_dissociation_enthalpy_kcal_per_mol": 101.7}
{"substituent": "vinyl", "molecule": "C=CCC(N)CC#N", "product": "C=CCC([NH])CC#N + [H]", "bond_dissociation_enthalpy_kcal_per_mol": 101.3}
{"substituent": "acetoxy", "molecule": "CC(=O)OCC(N)CC#N", "product": "CC(=O)OCC([NH])CC#N + [H]", "bond_dissociation_enthalpy_kcal_per_mol": 101.5}
{"substituent": "methoxy", "molecule": "COCC(N)CC#N", "product": "COCC([NH])CC#N + [H]", "bond_dissociation_enthalpy_kcal_per_mol": 101.5}
{"substituent": "tert-butyl", "molecule": "CC(C)(C)CC(N)CC#N", "product": "CC(C)(C)CC([NH])CC#N + [H]", "bond_dissociation_enthalpy_kcal_per_mol": 100.6}
{"substituent": "trifluoromethyl", "molecule": "N#CCC(N)CC(F)(F)F", "product": "N#CCC([NH])CC(F)(F)F + [H]", "bond_dissociation_enthalpy_kcal_per_mol": 102.2}
{"substituent": "methoxycarbonyl", "molecule": "COC(=O)CC(N)CC#N", "product": "COC(=O)CC([NH])CC#N + [H]", "bond_dissociation_enthalpy_kcal_per_mol": 101.5}
{"substituent": "dimethylamino", "molecule": "CN(C)CC(N)CC#N", "product": "CN(C)CC([NH])CC#N + [H]", "bond_dissociation_enthalpy_kcal_per_mol": 101.4}
{"substituent": "fluoro", "molecule": "N#CCC(N)CF", "product": "N#CCC([NH])CF + [H]", "bond_dissociation_enthalpy_kcal_per_mol": 101.8}
{"substituent": "isopropyl", "molecule": "CC(C)CC(N)CC#N", "product": "CC(C)CC([NH])CC#N + [H]", "bond_dissociation_enthalpy_kcal_per_mol": 101.5}
{"substituent": "amino", "molecule": "N#CCC(N)CN", "product": "N#CCC([NH])CN + [H]", "bond_dissociation_enthalpy_kcal_per_mol": 101.4}
{"substituent": "methylsulfonyl", "molecule": "CS(=O)(=O)CC(N)CC#N", "product": "CS(=O)(=O)CC([NH])CC#N + [H]", "bond_dissociation_enthalpy_kcal_per_mol": 102.1}
{"substituent": "formyl", "molecule": "N#CCC(N)CC=O", "product": "N#CCC([NH])CC=O + [H]", "bond_dissociation_enthalpy_kcal_per_mol": 102.3}
{"substituent": "nitro", "molecule": "N#CCC(N)C[N+](=O)[O-]", "product": "N#CCC([NH])C[N+](=O)[O-] + [H]", "bond_dissociation_enthalpy_kcal_per_mol": 102.7}
{"substituent": "ethynyl", "molecule": "C#CCC(N)CC#N", "product": "C#CCC([NH])CC#N + [H]", "bond_dissociation_enthalpy_kcal_per_mol": 101.6}
{"substituent": "ethyl", "molecule": "CCCC(N)CC#N", "product": "CCCC([NH])CC#N + [H]", "bond_dissociation_enthalpy_kcal_per_mol": 101.3}
{"substituent": "hydroxy", "molecule": "N#CCC(N)CO", "product": "N#CCC([NH])CO + [H]", "bond_dissociation_enthalpy_kcal_per_mol": 103.2}

Deprotonation enthalpy

{"substituent": "cyano", "molecule": "C=CCC(O)CC#N", "product": "C=CCC([O-])CC#N", "deprotonation_enthalpy_kcal_per_mol": 358.0}
{"substituent": "ethyl", "molecule": "C=CCC(O)CCC", "product": "C=CCC([O-])CCC", "deprotonation_enthalpy_kcal_per_mol": 371.0}
{"substituent": "tert-butyl", "molecule": "C=CCC(O)CC(C)(C)C", "product": "C=CCC([O-])CC(C)(C)C", "deprotonation_enthalpy_kcal_per_mol": 367.9}
{"substituent": "nitro", "molecule": "C=CCC(O)C[N+](=O)[O-]", "product": "C=CCC([O-])C[N+](=O)[O-]", "deprotonation_enthalpy_kcal_per_mol": 355.9}
{"substituent": "acetyl", "molecule": "C=CCC(O)CC(C)=O", "product": "C=CCC([O-])CC(C)=O", "deprotonation_enthalpy_kcal_per_mol": 362.2}
{"substituent": "cyclobutyl", "molecule": "C=CCC(O)CC1CCC1", "product": "C=CCC([O-])CC1CCC1", "deprotonation_enthalpy_kcal_per_mol": 368.9}
{"substituent": "methylthio", "molecule": "C=CCC(O)CSC", "product": "C=CCC([O-])CSC", "deprotonation_enthalpy_kcal_per_mol": 365.6}
{"substituent": "formyl", "molecule": "C=CCC(O)CC=O", "product": "C=CCC([O-])CC=O", "deprotonation_enthalpy_kcal_per_mol": 362.9}
{"substituent": "H", "molecule": "C=CCC(C)O", "product": "C=CCC(C)[O-]", "deprotonation_enthalpy_kcal_per_mol": 373.1}
{"substituent": "hydroxy", "molecule": "C=CCC(O)CO", "product": "C=CCC([O-])CO", "deprotonation_enthalpy_kcal_per_mol": 362.0}